# Proton affinities, computed (isolated molecules, 298.15 K, from a machine-learned potential, ±0.5 kcal/mol)

## NNc1cccc(Br)c1

ion formed,atom,proton affinity (kcal/mol)
N[NH2+]c1cccc(Br)c1,N,208.3
[NH3+]Nc1cccc(Br)c1,N,205.5

## Cc1ccc(-c2cccc(S)c2)cc1

ion formed,atom,proton affinity (kcal/mol)
Cc1ccc(-c2cccc([SH2+])c2)cc1,S,192.2

## CC(=O)OCC(=O)NCB(O)O

ion formed,atom,proton affinity (kcal/mol)
CC(=O)OCC(=[OH+])NCB(O)O,O,215.4